**Conformers (calculated, isolated molecules, atoms numbered as in the SMILES, hydrogens last, machine-learned potential, ±0.1 kcal/mol)**

**CC(C)O[C@H]1[C@@H](N)[C@H](O)c2oc(NO)nc2[C@@H]1C**

conformer: shape | energy above the lowest (kcal/mol)
1: C1-C2-O4-C5 -155°; C2-O4-C5-C6 89°; C5-C6-N7-H28 -49°; C6-C8-O9-H31 -167°; O11-C12-N13-O14 56° | 0.00
2: C1-C2-O4-C5 67°; C2-O4-C5-C6 132°; C5-C6-N7-H28 -73°; C6-C8-O9-H31 50°; O11-C12-N13-O14 56° | 0.19
3: C1-C2-O4-C5 167°; C2-O4-C5-C6 116°; C5-C6-N7-H28 -53°; C6-C8-O9-H31 79°; O11-C12-N13-O14 -55° | 0.87
4: C1-C2-O4-C5 81°; C2-O4-C5-C6 90°; C5-C6-N7-H28 -52°; C6-C8-O9-H31 -172°; O11-C12-N13-O14 -149° | 1.35
5: C1-C2-O4-C5 79°; C2-O4-C5-C6 104°; C5-C6-N7-H28 172°; C6-C8-O9-H31 178°; O11-C12-N13-O14 -58° | 2.45

**C=C[C@H](O/C=C\C(C)=O)C(C)C**

1: C1-C2-C3-O4 3°; C2-C3-O4-C5 79°; C3-O4-C5-C6 -176°; C5-C6-C7-C8 -1°; C2-C3-C10-C11 -172° | 0.00
2: C1-C2-C3-O4 -126°; C2-C3-O4-C5 70°; C3-O4-C5-C6 -177°; C5-C6-C7-C8 2°; C2-C3-C10-C11 57° | 0.40
3: C1-C2-C3-O4 -125°; C2-C3-O4-C5 72°; C3-O4-C5-C6 -179°; C5-C6-C7-C8 1°; C2-C3-C10-C11 -175° | 0.49

**NC[C@H](O)/C=C/C(=O)F**

1: H10-N1-C2-C3 160°; N1-C2-C3-O4 -53°; C2-C3-O4-H15 37°; C2-C3-C5-C6 118°; C5-C6-C7-O8 179°; hydrogen bond O4-H···N1 2.15 Å | 0.00
2: H10-N1-C2-C3 158°; N1-C2-C3-O4 -51°; C2-C3-O4-H15 36°; C2-C3-C5-C6 -104°; C5-C6-C7-O8 -179°; hydrogen bond O4-H···N1 2.12 Å | 1.23
3: H10-N1-C2-C3 -154°; N1-C2-C3-O4 53°; C2-C3-O4-H15 -38°; C2-C3-C5-C6 -114°; C5-C6-C7-O8 -3°; hydrogen bond O4-H···N1 2.17 Å | 2.15
4: H10-N1-C2-C3 -81°; N1-C2-C3-O4 -52°; C2-C3-O4-H15 38°; C2-C3-C5-C6 -18°; C5-C6-C7-O8 180°; hydrogen bond O4-H···N1 2.14 Å | 2.40
5: H10-N1-C2-C3 -56°; N1-C2-C3-O4 58°; C2-C3-O4-H15 173°; C2-C3-C5-C6 109°; C5-C6-C7-O8 -179° | 2.60

17
NC[C@H](O)/C=C/C(=O)F conformer 1, 0.00 kcal/mol
N -0.3820 -2.2193 -1.6194
C -0.8203 -1.0420 -0.8739
C 0.4009 -0.1556 -0.6299
O 1.4259 -0.9096 -0.0356
C 0.0472 1.0087 0.2292
C 0.5913 1.2342 1.4268
C 0.2165 2.3748 2.2656
O 0.6338 2.6434 3.3423
F -0.7176 3.1692 1.6877
H -1.0405 -2.9780 -1.5252
H -0.2990 -2.0150 -2.6062
H -1.1980 -1.3713 0.0937
H -1.6051 -0.4638 -1.3703
H 0.7344 0.2358 -1.6032
H 1.3691 -1.7776 -0.4565
H -0.6990 1.6888 -0.1616
H 1.3424 0.5775 1.8366

17
NC[C@H](O)/C=C/C(=O)F conformer 2, 1.23 kcal/mol
N -1.3010 2.2368 -0.9733
C -1.0445 1.0850 -0.1120
C 0.1740 0.3416 -0.6632
O -0.0068 0.0953 -2.0389
C 0.3424 -0.9681 0.0297
C 1.2715 -1.1940 0.9609
C 1.3981 -2.4619 1.6857
O 2.1862 -2.7245 2.5322
F 0.4875 -3.3808 1.2975
H -2.2547 2.5544 -0.8864
H -0.7014 3.0135 -0.7303
H -0.8753 1.3369 0.9381
H -1.9064 0.4200 -0.1685
H 1.0663 0.9595 -0.4981
H -0.4745 0.8758 -2.3678
H -0.3601 -1.7451 -0.2448
H 1.9988 -0.4446 1.2393

17
NC[C@H](O)/C=C/C(=O)F conformer 3, 2.15 kcal/mol
N -0.1933 -1.9812 1.2121
C 0.6575 -0.8061 1.3992
C -0.1122 0.4362 0.9500
O -1.3602 0.4835 1.6088
C -0.3118 0.4452 -0.5357
C 0.2385 1.3408 -1.3577
C -0.0072 1.2597 -2.8045
O -0.6216 0.4474 -3.4107
F 0.5863 2.2879 -3.4500
H 0.0681 -2.7229 1.8439
H -0.1140 -2.3488 0.2742
H 0.8574 -0.6987 2.4642
H 1.6151 -0.8617 0.8750
H 0.4453 1.3262 1.2436
H -1.6555 -0.4363 1.6488
H -0.9530 -0.3218 -0.9574
H 0.8606 2.1504 -1.0037

17
NC[C@H](O)/C=C/C(=O)F conformer 4, 2.40 kcal/mol
N 0.8674 -0.5941 2.4788
C 0.0186 -0.4219 1.2999
C 0.9108 -0.0022 0.1400
O 1.7005 1.1066 0.5170
C 0.1803 0.3880 -1.1049
C -1.0863 0.0753 -1.3893
C -1.7443 0.4657 -2.6403
O -2.8585 0.2191 -2.9644
F -0.9406 1.1752 -3.4601
H 1.3242 -1.4959 2.4675
H 0.3240 -0.5462 3.3275
H -0.6864 0.3841 1.5017
H -0.5492 -1.3179 1.0352
H 1.5652 -0.8507 -0.1148
H 1.9324 0.9392 1.4402
H 0.7611 0.9641 -1.8134
H -1.7191 -0.4884 -0.7207

**COc1ccc(C/N=C/OC(C)=O)cc1**

1: C1-O2-C3-C4 180°; C5-C6-C7-N8 -53°; C6-C7-N8-C9 -119°; N8-C9-O10-C11 -180°; C9-O10-C11-C12 -180° | 0.00
2: C1-O2-C3-C4 180°; C5-C6-C7-N8 46°; C6-C7-N8-C9 122°; N8-C9-O10-C11 -178°; C9-O10-C11-C12 -178° | 0.02
3: C1-O2-C3-C4 -180°; C5-C6-C7-N8 -55°; C6-C7-N8-C9 -117°; N8-C9-O10-C11 -176°; C9-O10-C11-C12 -178° | 0.04

**C[C@H](CC(C)(C)c1nnon1)[C@H]1C[C@H]2NCC[C@@H]12**

1: C1-C2-C3-C4 62°; C2-C3-C4-C5 170°; C3-C4-C7-N8 -51°; C1-C2-C12-C13 -174° | 0.00
2: C1-C2-C3-C4 62°; C2-C3-C4-C5 169°; C3-C4-C7-N8 -50°; C1-C2-C12-C13 -170° | 2.31
3: C1-C2-C3-C4 64°; C2-C3-C4-C5 42°; C3-C4-C7-N8 59°; C1-C2-C12-C13 -174° | 2.64
4: C1-C2-C3-C4 62°; C2-C3-C4-C5 169°; C3-C4-C7-N8 -50°; C1-C2-C12-C13 -170° | 2.93
5: C1-C2-C3-C4 100°; C2-C3-C4-C5 -173°; C3-C4-C7-N8 -72°; C1-C2-C12-C13 -170° | 3.58

**C[C@H](CC(C)(C)c1nnon1)[C@H]1C[C@@H]2NCC[C@H]12**

1: C1-C2-C3-C4 62°; C2-C3-C4-C5 49°; C3-C4-C7-N8 -51°; C1-C2-C12-C13 -170° | 0.00
2: C1-C2-C3-C4 168°; C2-C3-C4-C5 -169°; C3-C4-C7-N8 -149°; C1-C2-C12-C13 -162° | 0.94
3: C1-C2-C3-C4 62°; C2-C3-C4-C5 159°; C3-C4-C7-N8 60°; C1-C2-C12-C13 -168° | 1.14
4: C1-C2-C3-C4 60°; C2-C3-C4-C5 167°; C3-C4-C7-N8 133°; C1-C2-C12-C13 72° | 1.49
5: C1-C2-C3-C4 171°; C2-C3-C4-C5 -155°; C3-C4-C7-N8 -60°; C1-C2-C12-C13 -51° | 1.61